# Deprotonation enthalpies of C=CC(S)CC(C=C)C(=O)O (calculated, gas phase, 298.15 K, ±2 kJ/mol)

ion formed	atom	deprotonation enthalpy (kJ/mol)
C=CC(S)CC(C=C)C(=O)[O-]	O	1407
C=CC([S-])CC(C=C)C(=O)O	S	1433
C=C[C-](CC(S)C=C)C(=O)O	C	1450